A molecule relaxed and distorted: calculated positions (Å); atoms in the order of the SMILES, hydrogens last

## CP(C)c1cccc(/C=C\C2CCC2)c1

Relaxed:
atom  x (Å)   y (Å)   z (Å)
C1    1.408   0.996   -2.351
P2    0.900   2.636   -1.690
C3    -0.836  2.658   -2.296
C4    0.626   2.209   0.072
C5    1.198   3.024   1.049
C6    1.002   2.748   2.400
C7    0.254   1.645   2.783
C8    -0.303  0.790   1.823
C9    -1.066  -0.390  2.260
C10   -1.067  -1.601  1.682
C11   -0.275  -2.041  0.504
C12   0.233   -3.503  0.459
C13   -0.027  -3.503  -1.062
C14   -1.006  -2.332  -0.836
C15   -0.127  1.104   0.475
H16   2.378   0.724   -1.940
H17   1.506   1.069   -3.434
H18   0.689   0.209   -2.116
H19   -1.384  1.755   -2.022
H20   -0.829  2.751   -3.382
H21   -1.352  3.524   -1.883
H22   1.787   3.880   0.747
H23   1.435   3.393   3.152
H24   0.107   1.428   3.833
H25   -1.659  -0.256  3.158
H26   -1.698  -2.363  2.129
H27   0.558   -1.362  0.317
H28   -0.463  -4.165  0.974
H29   1.242   -3.697  0.817
H30   0.855   -3.176  -1.612
H31   -0.415  -4.412  -1.515
H32   -2.017  -2.692  -0.649
H33   -1.045  -1.533  -1.577
H34   -0.608  0.480   -0.268

36.8 kJ/mol higher:
atom  x (Å)   y (Å)   z (Å)
C1    1.408   0.996   -2.351
P2    0.900   2.636   -1.690
C3    -0.836  2.658   -2.296
C4    0.626   2.209   0.072
C5    1.198   3.024   1.049
C6    1.002   2.748   2.400
C7    0.254   1.645   2.783
C8    -0.303  0.790   1.823
C9    -1.066  -0.390  2.260
C10   -1.067  -1.601  1.682
C11   -0.275  -2.041  0.504
C12   0.233   -3.503  0.459
C13   -0.027  -3.503  -1.062
C14   -1.006  -2.332  -0.836
C15   -0.127  1.104   0.475
H16   2.378   0.724   -1.940
H17   1.506   1.069   -3.434
H18   0.689   0.209   -2.116
H19   -1.384  1.755   -2.022
H20   -0.829  2.751   -3.382
H21   -1.352  3.524   -1.883
H22   1.787   3.880   0.747
H23   1.435   3.393   3.152
H24   0.125   1.454   3.707
H25   -1.659  -0.256  3.158
H26   -1.698  -2.363  2.129
H27   0.558   -1.362  0.317
H28   -0.463  -4.165  0.974
H29   1.242   -3.697  0.817
H30   0.855   -3.176  -1.612
H31   -0.415  -4.412  -1.515
H32   -2.017  -2.692  -0.649
H33   -1.045  -1.533  -1.577
H34   -0.608  0.480   -0.268